Length of the C=O bond by substituent (calculated, isolated molecules)

| substituent | molecule | length of the C=O bond (Å) |
| --- | --- | --- |
| phenoxy | O=C(Cl)COc1ccccc1 | 1.179 |
| aminomethyl | NCCC(=O)Cl | 1.186 |
| dimethylphosphino | CP(C)CC(=O)Cl | 1.187 |
| trifluoromethyl | O=C(Cl)CC(F)(F)F | 1.181 |
| trifluoromethoxy | O=C(Cl)COC(F)(F)F | 1.179 |